Distorted molecules, computed positions (Å), relaxed positions (Å), forces (eV/Å, ±0.009) and work on the way back, half of force times distance (eV). Atoms in the order of the SMILES, hydrogens last

## CC(C)(C)CC(=O)NCc1cccs1

31
positions, relaxed positions, forces, work
C -0.286 -0.997 -3.254 -0.286 -0.997 -3.254 0.033 -0.001 -0.004 0.000
C -0.054 -0.860 -1.751 -0.054 -0.860 -1.751 -0.034 -0.020 0.027 0.000
C -0.160 -2.236 -1.098 -0.160 -2.236 -1.098 0.002 -0.021 -0.033 0.000
C -1.114 0.068 -1.160 -1.114 0.068 -1.160 0.006 0.035 0.017 0.000
C 1.358 -0.271 -1.551 1.358 -0.271 -1.551 0.156 0.085 -0.026 0.000
C 1.682 0.021 -0.106 1.682 0.021 -0.106 0.046 -0.419 0.502 0.000
O 2.004 -0.846 0.690 2.004 -0.846 0.690 -0.068 0.121 -0.083 0.000
N 1.582 1.333 0.263 1.582 1.333 0.263 -1.399 1.713 -2.224 0.000
C 1.330 1.858 1.530 1.558 1.678 1.676 6.269 -6.133 3.805 1.544
C 0.227 1.402 2.309 0.227 1.402 2.309 -2.512 0.889 0.041 0.000
C -0.222 0.221 2.833 -0.222 0.221 2.833 0.336 -0.141 -0.112 0.000
C -1.582 0.284 3.244 -1.582 0.284 3.244 0.081 0.056 0.003 0.000
C -2.142 1.508 3.018 -2.142 1.508 3.018 -0.200 0.230 0.012 0.000
S -1.019 2.590 2.313 -1.019 2.590 2.313 -0.821 -0.136 0.311 0.000
H 0.472 -1.638 -3.708 0.472 -1.638 -3.708 -0.011 0.008 0.007 0.000
H -1.263 -1.439 -3.449 -1.263 -1.439 -3.449 -0.006 -0.002 0.002 0.000
H -0.249 -0.024 -3.747 -0.249 -0.024 -3.747 0.001 0.004 -0.005 0.000
H 0.568 -2.926 -1.529 0.568 -2.926 -1.529 -0.008 0.007 0.002 0.000
H 0.026 -2.184 -0.028 0.026 -2.184 -0.028 -0.005 0.000 0.031 0.000
H -1.157 -2.648 -1.262 -1.157 -2.648 -1.262 0.015 0.010 0.002 0.000
H -1.019 0.150 -0.075 -1.019 0.150 -0.075 -0.010 -0.002 -0.012 0.000
H -1.044 1.072 -1.586 -1.044 1.072 -1.586 -0.003 -0.012 0.000 0.000
H -2.111 -0.315 -1.379 -2.111 -0.315 -1.379 0.000 -0.009 0.004 0.000
H 1.448 0.642 -2.146 1.448 0.642 -2.146 -0.003 -0.013 0.012 0.000
H 2.099 -0.984 -1.914 2.099 -0.984 -1.914 -0.024 0.002 0.011 0.000
H 1.110 1.952 -0.373 1.110 1.952 -0.373 0.143 -0.444 -1.062 0.000
H 1.829 2.728 1.777 1.829 2.728 1.777 0.192 2.306 -0.092 0.000
H 2.320 1.079 2.167 2.320 1.079 2.167 -2.206 1.957 -1.190 0.000
H 0.404 -0.655 2.895 0.404 -0.655 2.895 -0.004 -0.025 -0.035 0.000
H -2.118 -0.539 3.691 -2.118 -0.539 3.691 0.035 -0.001 0.005 0.000
H -3.143 1.836 3.242 -3.143 1.836 3.242 -0.003 -0.045 0.083 0.000

Sum of the work: 1.544 eV. Energy above the relaxed shape: 1.993 eV

## CP(C)C[C@@H](O)c1ccc(Cl)cc1

27
positions, relaxed positions, forces, work
C 1.453 -1.372 0.137 1.472 -1.360 0.174 1.402 0.251 2.461 0.060
P -0.237 -1.953 0.280 -0.252 -1.978 0.274 -0.599 -0.855 -0.396 0.016
C -0.092 -3.533 -0.703 -0.067 -3.536 -0.677 1.194 0.518 0.672 0.023
C -1.080 -0.965 -1.022 -1.093 -0.967 -1.030 -1.457 0.053 0.457 0.008
C -1.729 0.327 -0.480 -1.739 0.303 -0.461 -0.221 -1.667 0.967 0.030
O -2.712 -0.038 0.498 -2.710 -0.028 0.511 0.273 -0.004 0.162 0.001
C -0.666 1.219 0.052 -0.689 1.262 0.063 0.627 1.899 0.553 0.037
C 0.191 1.870 -0.846 0.185 1.879 -0.834 -0.421 -0.414 0.688 0.004
C 1.204 2.719 -0.379 1.202 2.710 -0.388 -0.333 -0.587 -2.471 0.014
C 1.309 2.917 0.935 1.343 2.929 0.978 1.161 0.829 2.714 0.083
Cl 2.609 3.943 1.569 2.610 3.964 1.547 -0.443 -0.321 -0.330 0.000
C 0.466 2.328 1.878 0.478 2.341 1.887 0.957 1.147 0.787 0.017
C -0.536 1.542 1.431 -0.539 1.512 1.422 -0.931 -1.643 -1.488 0.033
H 2.131 -2.021 0.766 2.115 -2.031 0.744 -0.764 0.380 -0.675 0.012
H 1.574 -0.377 0.618 1.545 -0.366 0.612 -0.248 -0.446 -0.466 0.003
H 1.858 -1.344 -0.837 1.826 -1.323 -0.858 0.291 0.051 -1.250 0.009
H 0.536 -4.218 -0.132 0.566 -4.226 -0.120 0.082 0.042 0.044 0.001
H 0.403 -3.380 -1.668 0.380 -3.358 -1.656 -0.305 0.056 0.050 0.004
H -1.031 -4.019 -0.794 -1.042 -4.002 -0.809 -0.928 -0.231 -0.315 0.006
H -1.878 -1.580 -1.461 -1.888 -1.587 -1.450 0.114 0.042 0.227 0.001
H -0.419 -0.736 -1.806 -0.394 -0.721 -1.833 1.085 0.324 -1.101 0.031
H -2.294 0.828 -1.244 -2.289 0.804 -1.260 -0.148 0.220 -0.461 0.001
H -2.345 -0.726 1.085 -2.335 -0.718 1.070 -0.049 0.456 -0.513 0.005
H 0.035 1.698 -1.897 0.073 1.708 -1.897 0.228 0.059 -0.286 0.005
H 1.897 3.169 -1.080 1.877 3.188 -1.082 -0.087 0.092 0.114 0.002
H 0.618 2.555 2.943 0.596 2.534 2.944 -0.158 -0.178 -0.618 0.003
H -1.219 1.065 2.097 -1.226 1.064 2.126 -0.322 -0.071 0.476 0.008

Sum of the work: 0.415 eV. Energy above the relaxed shape: 0.411 eV

## CC(=O)O[C@@H](CCCO)P(C)C

29
positions, relaxed positions, forces, work
C 2.907 2.314 1.249 2.780 2.229 1.168 -2.540 -0.357 -4.147 0.344
C 1.792 1.564 0.372 1.743 1.513 0.358 -3.275 0.802 -5.752 0.100
O 1.434 1.810 -0.893 1.518 1.720 -0.812 2.675 -0.377 5.069 0.335
O 1.026 0.668 0.978 1.098 0.600 1.092 2.490 0.632 3.505 0.268
C -0.008 -0.228 0.453 0.066 -0.165 0.412 3.362 2.264 -3.487 0.267
C 0.782 -1.319 -0.366 0.700 -1.282 -0.414 -8.249 -0.604 0.520 0.315
C -0.089 -1.650 -1.659 -0.074 -1.675 -1.672 12.507 3.903 -3.719 0.069
C -0.165 -0.491 -2.802 -0.214 -0.552 -2.693 -3.324 -4.272 2.853 0.367
O 1.082 -0.071 -3.000 1.031 -0.017 -3.091 1.965 2.203 -0.566 0.035
P -0.995 -0.621 1.809 -1.006 -0.749 1.814 -1.478 -2.206 3.498 0.158
C -2.353 -1.479 0.951 -2.428 -1.411 0.855 -0.816 5.461 -1.685 0.297
C -1.854 0.956 2.352 -1.722 0.876 2.282 4.782 -0.983 -4.387 0.508
H 3.592 1.550 1.388 3.585 1.535 1.403 1.554 -1.070 1.029 0.010
H 2.366 2.681 2.055 2.352 2.570 2.108 -0.382 0.428 1.849 0.028
H 3.310 3.132 0.630 3.171 3.064 0.598 -0.202 -0.528 0.293 0.027
H -0.458 0.513 -0.185 -0.485 0.528 -0.226 -0.951 -0.335 -1.125 0.033
H 0.940 -2.156 0.261 0.853 -2.159 0.219 -0.201 -1.193 0.527 -0.001
H 1.652 -1.017 -0.622 1.691 -0.948 -0.724 5.721 2.643 -1.748 0.292
H 0.507 -2.477 -2.132 0.460 -2.500 -2.147 -0.607 0.603 0.115 0.006
H -0.858 -2.002 -1.391 -1.071 -2.044 -1.424 -11.098 -4.585 3.417 1.222
H -0.909 0.182 -2.412 -0.865 0.241 -2.311 0.084 1.244 0.005 0.039
H -0.785 -1.065 -3.583 -0.688 -0.949 -3.590 1.810 1.109 0.042 0.152
H 1.280 0.638 -2.322 1.291 0.631 -2.427 -0.299 -0.907 -0.954 0.052
H -2.756 -0.742 0.111 -2.736 -0.746 0.046 0.871 -1.651 1.178 -0.026
H -3.202 -1.586 1.533 -3.263 -1.529 1.545 -1.492 0.141 1.856 0.061
H -2.234 -2.403 0.600 -2.193 -2.392 0.449 1.293 -3.525 -1.760 0.140
H -2.103 1.418 1.448 -2.161 1.392 1.427 -1.527 0.828 -1.229 0.046
H -2.546 0.710 3.003 -2.492 0.721 3.036 -3.208 -0.589 3.257 -0.036
H -0.978 1.490 2.600 -0.944 1.500 2.718 0.536 0.924 1.549 0.105

Sum of the work: 5.215 eV. Energy above the relaxed shape: 5.084 eV

## C=CCO/C=C/Oc1ccccc1

25
positions, relaxed positions, forces, work
C 0.138 2.299 2.249 0.081 2.209 2.278 -12.184 -12.591 4.440 0.978
C -0.947 2.495 1.607 -1.014 2.531 1.593 -3.955 0.407 -1.988 0.154
C -2.319 1.837 1.722 -2.331 1.835 1.751 1.802 -1.550 0.610 0.000
O -2.996 1.665 0.510 -2.958 1.571 0.502 0.515 -1.473 -0.862 0.082
C -2.557 0.568 -0.226 -2.404 0.593 -0.259 5.264 -1.608 1.630 0.356
C -1.295 -0.239 0.072 -1.391 -0.210 0.067 -5.371 5.278 1.509 0.331
O -0.987 -1.261 -0.640 -1.059 -1.230 -0.800 1.636 -2.177 -3.399 0.179
C 0.408 -1.298 -1.137 0.275 -1.397 -1.057 -11.612 -10.798 -1.479 1.248
C 1.204 -0.462 -0.798 1.237 -0.436 -0.766 5.944 8.471 2.815 0.253
C 2.471 -0.712 -1.077 2.571 -0.700 -1.070 7.424 2.065 0.200 0.384
C 2.903 -1.871 -1.627 2.943 -1.897 -1.665 3.475 -2.140 -1.031 0.117
C 2.016 -2.887 -1.918 1.964 -2.845 -1.961 -4.012 -1.178 -1.738 0.117
C 0.622 -2.619 -1.682 0.634 -2.601 -1.658 4.043 3.152 0.616 0.060
H 0.866 2.714 2.192 0.998 2.770 2.173 15.193 9.264 -1.444 1.276
H 0.241 1.306 2.926 0.085 1.376 2.971 -0.485 2.361 -1.351 0.090
H -1.114 3.288 0.912 -1.005 3.363 0.898 0.678 0.865 -0.437 0.072
H -2.277 0.910 2.325 -2.219 0.912 2.326 0.022 0.074 -0.453 0.000
H -2.907 2.495 2.258 -3.034 2.482 2.273 -1.263 1.472 1.119 0.079
H -2.966 0.530 -1.211 -2.905 0.486 -1.209 -0.437 -0.246 -0.264 -0.008
H -0.709 -0.143 0.990 -0.820 -0.162 0.982 -0.393 0.459 -0.052 0.018
H 1.107 0.490 -0.376 0.953 0.507 -0.324 -1.317 1.017 0.740 0.129
H 3.327 0.106 -0.796 3.320 0.046 -0.844 -2.277 -2.028 -0.741 0.087
H 4.010 -2.164 -1.865 3.979 -2.093 -1.900 -2.044 1.247 0.639 0.065
H 2.190 -3.782 -2.581 2.240 -3.781 -2.427 0.529 0.934 1.315 0.115
H -0.214 -3.203 -1.848 -0.138 -3.326 -1.873 -1.172 -1.279 -0.394 0.039

Sum of the work: 6.220 eV. Energy above the relaxed shape: 5.768 eV